Conformers (calculated, gas phase, atoms numbered as in the SMILES, hydrogens last, machine-learned potential, ±0.4 kJ/mol):

CCOCCC1CCC1:

| conformer | shape | ΔE (kJ/mol) |
| --- | --- | --- |
| 1 | C1-C2-O3-C4 -180°; C2-O3-C4-C5 -178°; O3-C4-C5-C6 63°; C4-C5-C6-C7 66° | 0.00 |
| 2 | C1-C2-O3-C4 73°; C2-O3-C4-C5 172°; O3-C4-C5-C6 -63°; C4-C5-C6-C7 -66° | 5.40 |
| 3 | C1-C2-O3-C4 -177°; C2-O3-C4-C5 -77°; O3-C4-C5-C6 -174°; C4-C5-C6-C7 67° | 6.81 |
| 4 | C1-C2-O3-C4 177°; C2-O3-C4-C5 79°; O3-C4-C5-C6 177°; C4-C5-C6-C7 173° | 6.94 |

CCOCC[C@@H]1CCCNC1:

| conformer | shape | ΔE (kJ/mol) |
| --- | --- | --- |
| 1 | C1-C2-O3-C4 180°; C2-O3-C4-C5 180°; O3-C4-C5-C6 -58°; C4-C5-C6-C7 -61°; C5 on C6 equatorial | 0.00 |
| 2 | C1-C2-O3-C4 179°; C2-O3-C4-C5 -180°; O3-C4-C5-C6 56°; C4-C5-C6-C7 -179°; C5 on C6 equatorial | 0.51 |
| 3 | C1-C2-O3-C4 -180°; C2-O3-C4-C5 179°; O3-C4-C5-C6 174°; C4-C5-C6-C7 -174°; C5 on C6 equatorial | 3.49 |
| 4 | C1-C2-O3-C4 -174°; C2-O3-C4-C5 -69°; O3-C4-C5-C6 -50°; C4-C5-C6-C7 -59°; C5 on C6 equatorial | 4.26 |
| 5 | C1-C2-O3-C4 180°; C2-O3-C4-C5 179°; O3-C4-C5-C6 -78°; C4-C5-C6-C7 -175°; C5 on C6 equatorial | 4.44 |

CCOCC[C@@H]1CN[C@@H]2CCCCC[C@@H]12:

| conformer | shape | ΔE (kJ/mol) |
| --- | --- | --- |
| 1 | C1-C2-O3-C4 177°; C2-O3-C4-C5 -178°; O3-C4-C5-C6 58°; C4-C5-C6-C7 177° | 0.00 |
| 2 | C1-C2-O3-C4 180°; C2-O3-C4-C5 175°; O3-C4-C5-C6 -72°; C4-C5-C6-C7 -176° | 1.70 |
| 3 | C1-C2-O3-C4 178°; C2-O3-C4-C5 -180°; O3-C4-C5-C6 179°; C4-C5-C6-C7 -179° | 2.79 |
| 4 | C1-C2-O3-C4 179°; C2-O3-C4-C5 180°; O3-C4-C5-C6 62°; C4-C5-C6-C7 -74° | 3.29 |
| 5 | C1-C2-O3-C4 176°; C2-O3-C4-C5 -179°; O3-C4-C5-C6 79°; C4-C5-C6-C7 72° | 5.77 |

CCOCC[C@@H]1CN[C@@H]2CCCCC[C@H]12:

| conformer | shape | ΔE (kJ/mol) |
| --- | --- | --- |
| 1 | C1-C2-O3-C4 175°; C2-O3-C4-C5 69°; O3-C4-C5-C6 51°; C4-C5-C6-C7 -179° | 0.00 |
| 2 | C1-C2-O3-C4 180°; C2-O3-C4-C5 179°; O3-C4-C5-C6 61°; C4-C5-C6-C7 -176° | 1.38 |
| 3 | C1-C2-O3-C4 179°; C2-O3-C4-C5 180°; O3-C4-C5-C6 179°; C4-C5-C6-C7 -174° | 2.63 |
| 4 | C1-C2-O3-C4 71°; C2-O3-C4-C5 169°; O3-C4-C5-C6 -68°; C4-C5-C6-C7 -169° | 2.90 |
| 5 | C1-C2-O3-C4 176°; C2-O3-C4-C5 -87°; O3-C4-C5-C6 -68°; C4-C5-C6-C7 -170° | 3.22 |